## Computed geometry (gas phase, Å, at the energy minimum)

54
C18H32N2OSi
H 1.4953 0.1538 -0.0061
C 0.6128 -1.9866 -1.6064
C 2.9745 -1.8949 -3.3177
H -3.5828 0.6712 2.3031
H 4.0427 -2.0193 -3.4934
H -1.0838 0.9506 5.7223
H 3.3696 1.2186 -1.8694
C -1.7269 -1.6067 3.7208
C -0.5479 0.6096 -0.5465
H 0.7490 -0.3806 -2.9154
H 0.6224 3.2163 -0.8955
N -0.0045 1.7470 1.4266
H -2.8054 2.1648 2.8263
H -2.0754 -0.3203 0.6465
C -2.9886 1.1232 3.0983
H 2.5137 -1.5936 -4.2612
H -3.5948 1.1232 4.0056
H -1.2496 0.2124 -2.6131
C -0.9875 2.3572 -2.1444
H -2.4534 0.8563 -1.5109
H -0.7974 -2.1529 3.8891
H 1.3504 1.3327 -1.2778
Si -1.3858 0.1977 3.3775
H -1.8296 2.9104 -2.5566
C -0.4249 -2.7282 -2.0542
C 0.4050 -3.7757 -0.4210
C -0.9832 -0.3304 0.5791
H -2.3501 -1.7299 4.6078
C -0.3217 0.3290 1.8305
C -0.7459 1.9334 0.1906
H 3.1953 -1.1700 -1.3150
O 1.1640 -2.6620 -0.5445
C 3.3704 0.4800 -2.6678
H -1.8296 1.9926 0.3907
H -0.2076 2.0057 4.6185
C -1.3967 0.8990 -1.7819
H -0.2110 2.3519 -2.9097
H 0.4497 0.4246 5.0281
H -0.3045 2.4043 2.1360
C 1.2177 -0.6787 -1.9723
C 2.7280 -0.8376 -2.2466
C 0.9343 0.3973 -0.9103
N -0.5498 -3.8791 -1.2784
H -0.6712 -1.3664 0.4750
C -0.4457 3.0128 -0.8343
H 0.6294 -0.1799 2.0245
H 2.8460 0.9048 -3.5274
H -2.2429 -2.0768 2.8821
H 4.4062 0.3133 -2.9627
H -1.0934 -2.5187 -2.8694
H -0.9465 3.9532 -0.6103
H 0.6731 -4.4612 0.3626
C -0.4737 0.9661 4.8179
H 2.5624 -2.8636 -3.0389

Structure: CC(C)[C@H](C[C@]12CCC[C@@H]1N[C@@H]([Si](C)(C)C)C2)c1cnco1

54
C18H32N2OSi
H -1.4273 0.0346 0.6670
H 2.5443 -0.9236 4.1521
H 2.7525 -2.9462 -1.1686
H 2.7000 -1.2411 -1.6045
C -0.6648 -0.7420 0.6717
H -2.2629 -0.4998 3.4228
Si 0.1688 -0.9910 3.4200
H -0.9391 -2.6962 -1.3264
C 1.2577 -1.7649 -0.0891
H 0.7241 2.6146 -2.7817
C 0.6203 0.4038 -1.1954
H 1.4562 -0.8315 5.5333
C 1.6061 -0.4934 4.5068
H -2.5158 0.2886 -5.0724
C 1.2662 3.3735 -0.8511
C 0.0083 -2.8553 3.4220
H 0.6100 0.6864 1.6805
H 0.8870 -3.3341 2.9856
H -1.6215 -0.5029 5.0645
H -1.1581 -1.6826 0.9337
C 0.2276 2.8415 -1.8333
H 0.8045 3.5636 0.1207
H 1.4341 0.7417 -0.5564
C -1.5557 1.1203 -2.1759
H -0.8649 -3.1861 2.8584
C -1.4101 -0.2054 4.0364
C -2.4908 0.5128 -4.0212
N 1.7374 -0.9843 1.0434
H 1.6773 4.3159 -1.2117
H -3.4283 0.9268 -1.0597
H 2.0958 2.6860 -0.7018
H -0.8338 1.7512 -0.3336
H 1.0465 0.2386 -2.1879
C -0.4127 1.5341 -1.3200
C 0.0962 -0.9367 -0.6375
C 2.0894 -2.0949 -1.3130
H 1.1905 -1.8858 -3.3035
H -0.0957 -3.2291 4.4419
O -1.2995 0.8989 -3.5074
C -0.8304 3.9108 -2.0853
H 1.7275 0.5905 4.5253
H -0.9987 -1.3933 -2.5041
C -2.8671 0.8622 -1.9744
H -0.3624 4.8397 -2.4102
H -1.3872 4.1196 -1.1691
C 0.4904 -0.4048 1.6611
N -3.4585 0.4688 -3.1734
H 0.8101 -2.7136 0.2516
H 2.2353 -1.5693 1.7018
H 0.9061 -3.4517 -2.5814
C 0.9721 -2.3874 -2.3617
H -1.5457 3.6075 -2.8483
C -0.3703 -1.8683 -1.7546
H -1.3412 0.8835 4.0139

Structure: CC(C)[C@H](C[C@@]12CCC[C@H]1N[C@H]([Si](C)(C)C)C2)c1cnco1